Bond strengths, calculated (isolated molecules, 298.15 K, machine-learned potential, ±1.9 kJ/mol)

C=CCC=CC(N)=O:

bond: radicals formed | bond dissociation enthalpy (kJ/mol)
- C-H: C=C[CH]C=CC(N)=O + [H] (hydrogen atom) | 310.2
- C-C: [CH]=C (vinyl radical) + [CH2]C=CC(N)=O | 352.1
- C-C: [CH2]C=C (allyl radical) + [CH]=CC(N)=O | 363.6
- C-N: C=CCC=C[C]=O + [NH2] (amino radical) | 409.3
- C-C: [CH]=CCC=C + N[C]=O | 418.6
- C-H: C=[C]CC=CC(N)=O + [H] (hydrogen atom) | 452.4
- C-H: C=CC[C]=CC(N)=O + [H] (hydrogen atom) | 454.5
- C-H: C=CCC=[C]C(N)=O + [H] (hydrogen atom) | 462.4
- C-H: [CH]=CCC=CC(N)=O + [H] (hydrogen atom) | 465.7
- N-H: C=CCC=CC([NH])=O + [H] (hydrogen atom) | 466.5

C=CCC=CC1CC1:

- C-H: C=C[CH]C=CC1CC1 + [H] (hydrogen atom) | 315.4
- C-C: [CH]=C (vinyl radical) + [CH2]C=CC1CC1 | 349.8
- C-C: [CH2]C=C (allyl radical) + [CH]=CC1CC1 | 357.4
- C-H: C=CCC=C[C]1CC1 + [H] (hydrogen atom) | 396.9
- C-H: C=CCC=[C]C1CC1 + [H] (hydrogen atom) | 449.8
- C-H: C=CCC=CC1[CH]C1 + [H] (hydrogen atom) | 452.4
- C-H: C=[C]CC=CC1CC1 + [H] (hydrogen atom) | 453.4
- C-H: C=CC[C]=CC1CC1 + [H] (hydrogen atom) | 456.6
- C-C: [CH]=CCC=C + [CH]1CC1 | 460.6
- C-H: [CH]=CCC=CC1CC1 + [H] (hydrogen atom) | 465.1

C=CCC=CCC:

- C-C: [CH2]C=CCC=C + [CH3] (methyl radical) | 313.7
- C-H: C=C[CH]C=CCC + [H] (hydrogen atom) | 314.7
- C-H: C=CCC=C[CH]C + [H] (hydrogen atom) | 355.1
- C-C: [CH]=C (vinyl radical) + [CH2]C=CCC | 358.5
- C-C: [CH2]C=C (allyl radical) + [CH]=CCC | 362.0
- C-C: [CH]=CCC=C + [CH2]C (ethyl radical) | 420.2
- C-H: [CH2]CC=CCC=C + [H] (hydrogen atom) | 425.1
- C-H: C=[C]CC=CCC + [H] (hydrogen atom) | 451.4
- C-H: C=CCC=[C]CC + [H] (hydrogen atom) | 453.9
- C-H: C=CC[C]=CCC + [H] (hydrogen atom) | 454.5
- C-H: [CH]=CCC=CCC + [H] (hydrogen atom) | 465.1

C=CCC=CCC(=O)O:

- C-H: C=C[CH]C=CCC(=O)O + [H] (hydrogen atom) | 316.1
- C-C: [CH2]C=CCC=C + O=[C]O | 325.7
- C-H: C=CCC=C[CH]C(=O)O + [H] (hydrogen atom) | 338.6
- C-C: [CH]=C (vinyl radical) + [CH2]C=CCC(=O)O | 359.6
- C-C: [CH2]C=C (allyl radical) + [CH]=CCC(=O)O | 362.4
- C-C: [CH]=CCC=C + [CH2]C(=O)O | 406.3
- C-H: C=[C]CC=CCC(=O)O + [H] (hydrogen atom) | 452.5
- C-H: C=CC[C]=CCC(=O)O + [H] (hydrogen atom) | 454.8
- C-O: C=CCC=CC[C]=O + [OH] (hydroxyl radical) | 456.4
- O-H: C=CCC=CCC([O])=O + [H] (hydrogen atom) | 458.5
- C-H: C=CCC=[C]CC(=O)O + [H] (hydrogen atom) | 461.5
- C-H: [CH]=CCC=CCC(=O)O + [H] (hydrogen atom) | 465.3